Deprotonation enthalpies of CCC=CCS, calculated (isolated molecules, 298.15 K, ±0.4 kcal/mol):

ion formed  atom  deprotonation enthalpy (kcal/mol)
CCC=CC[S-]  S     353.3